## Conformers (calculated, gas phase, atoms numbered as in the SMILES, hydrogens last, ±0.4 kJ/mol)

### C[S@](=O)[C@@H]1CC[C@@H](c2ccc(F)cc2)C1=O

| conformer | shape | energy above the lowest (kJ/mol) |
| --- | --- | --- |
| 1 | C1-S2-C4-C5 -179°; C6-C7-C8-C9 4° | 0.0 |
| 2 | C1-S2-C4-C5 -179°; C6-C7-C8-C9 -87° | 6.0 |
| 3 | C1-S2-C4-C5 74°; C6-C7-C8-C9 -178° | 11.1 |
| 4 | C1-S2-C4-C5 -68°; C6-C7-C8-C9 179° | 20.9 |

### C[S@](=O)[C@H]1CC[C@H](c2cccs2)C1=O

| conformer | shape | energy above the lowest (kJ/mol) |
| --- | --- | --- |
| 1 | C1-S2-C4-C5 165°; C6-C7-C8-C9 -147° | 0.0 |
| 2 | C1-S2-C4-C5 165°; C6-C7-C8-C9 140° | 2.4 |
| 3 | C1-S2-C4-C5 166°; C6-C7-C8-C9 134° | 2.7 |
| 4 | C1-S2-C4-C5 65°; C6-C7-C8-C9 131° | 3.1 |
| 5 | C1-S2-C4-C5 65°; C6-C7-C8-C9 -108° | 4.7 |